**Calculated bond lengths and angles (gas phase, atoms numbered as in the SMILES, hydrogens last)**

CN([C@H]1CCNC[C@H]1NO)[C@@H]1CC[C@H]2CCC[C@H]21

| bond | length (Å) |
| --- | --- |
| C1-N2 | 1.462 |
| N2-C3 | 1.460 |
| C3-C4 | 1.529 |
| C4-C5 | 1.522 |
| C5-N6 | 1.465 |
| N6-C7 | 1.463 |
| C7-C8 | 1.531 |
| C8-N9 | 1.461 |
| N9-O10 | 1.433 |
| N2-C11 | 1.459 |
| C11-C12 | 1.533 |
| C12-C13 | 1.525 |
| C13-C14 | 1.529 |
| C14-C15 | 1.536 |
| C15-C16 | 1.530 |
| C16-C17 | 1.528 |
| C17-C18 | 1.533 |
| C8-C3 | 1.546 |
| C18-C11 | 1.543 |
| C18-C14 | 1.560 |

| angle | value (degrees) |
| --- | --- |
| C1-N2-C3 | 115.5 |
| C1-N2-C11 | 110.8 |
| C3-N2-C11 | 113.2 |
| N2-C3-C4 | 111.9 |
| N2-C3-C8 | 117.2 |
| C4-C3-C8 | 112.3 |
| C3-C4-C5 | 110.5 |
| C4-C5-N6 | 109.6 |
| C5-N6-C7 | 110.1 |
| N6-C7-C8 | 109.5 |
| C7-C8-N9 | 114.4 |
| C7-C8-C3 | 108.9 |
| N9-C8-C3 | 114.4 |
| C8-N9-O10 | 112.5 |

CN([C@H]1CCNC[C@H]1NO)[C@@H]1CC[C@@H]2CCC[C@@H]21

| bond | length (Å) |
| --- | --- |
| C1-N2 | 1.460 |
| N2-C3 | 1.481 |
| C3-C4 | 1.541 |
| C4-C5 | 1.525 |
| C5-N6 | 1.459 |
| N6-C7 | 1.461 |
| C7-C8 | 1.526 |
| C8-N9 | 1.458 |
| N9-O10 | 1.444 |
| N2-C11 | 1.467 |
| C11-C12 | 1.530 |
| C12-C13 | 1.530 |
| C13-C14 | 1.547 |
| C14-C15 | 1.529 |
| C15-C16 | 1.526 |
| C16-C17 | 1.533 |
| C17-C18 | 1.549 |
| C8-C3 | 1.542 |
| C18-C11 | 1.539 |
| C18-C14 | 1.555 |

| angle | value (degrees) |
| --- | --- |
| C1-N2-C3 | 114.4 |
| C1-N2-C11 | 109.6 |
| C3-N2-C11 | 111.9 |
| N2-C3-C4 | 116.2 |
| N2-C3-C8 | 114.5 |
| C4-C3-C8 | 109.8 |
| C3-C4-C5 | 114.7 |
| C4-C5-N6 | 109.4 |
| C5-N6-C7 | 111.2 |
| N6-C7-C8 | 108.0 |
| C7-C8-N9 | 115.9 |
| C7-C8-C3 | 114.9 |
| N9-C8-C3 | 110.0 |
| C8-N9-O10 | 109.6 |